Relaxed molecules, computed positions (Å). Atoms in the order of the SMILES, hydrogens last

atom x y z
C1 2.016 -2.384 1.276
S2 1.317 -2.222 -0.373
O3 -0.025 -2.848 -0.330
C4 1.074 -0.466 -0.303
C5 -0.164 0.016 -0.399
C6 -0.507 1.442 -0.407
C7 -1.804 1.902 0.256
C8 -1.676 1.909 -1.217
F9 -1.553 3.123 -1.828
H10 2.239 -3.438 1.425
H11 1.276 -2.040 1.994
H12 2.930 -1.795 1.339
H13 1.967 0.145 -0.251
H14 -0.972 -0.708 -0.466
H15 0.311 2.147 -0.354
H16 -1.772 2.861 0.749
H17 -2.433 1.152 0.712
H18 -2.223 1.203 -1.824

Bonds of each atom but hydrogen, with their lengths:
C1: S2 1.798, H10 1.088, H11 1.087, H12 1.089
S2: C1 1.798, O3 1.481, C4 1.774
O3: S2 1.481
C4: S2 1.774, C5 1.332, H13 1.083
C5: C4 1.332, C6 1.467, H14 1.087
C6: C5 1.467, C7 1.528, C8 1.497, H15 1.081
C7: C6 1.528, C8 1.479, H16 1.079, H17 1.080
C8: C6 1.497, C7 1.479, F9 1.365, H18 1.080
F9: C8 1.365

Double bonds: S2=O3, C4=C5

SMILES: C[S@@](=O)/C=C/[C@@H]1C[C@H]1F

atom x y z
O1 -0.909 -2.473 1.089
C2 0.514 -2.317 1.120
Si3 1.067 -1.132 -0.215
O4 0.074 0.162 0.005
C5 0.088 1.270 -0.902
Si6 -1.160 2.540 -0.294
H7 -1.293 -1.594 1.045
H8 0.849 -1.979 2.106
H9 0.940 -3.309 0.966
H10 2.486 -0.737 -0.066
H11 0.868 -1.684 -1.572
H12 -0.164 0.935 -1.914
H13 1.089 1.710 -0.950
H14 -0.783 2.989 1.058
H15 -1.165 3.692 -1.218
H16 -2.501 1.927 -0.257

Bonds of each atom but hydrogen, with their lengths:
O1: C2 1.432, H7 0.960
C2: O1 1.432, Si3 1.869, H8 1.095, H9 1.091
Si3: C2 1.869, O4 1.646, H10 1.480, H11 1.478
O4: Si3 1.646, C5 1.432
C5: O4 1.432, Si6 1.882, H12 1.095, H13 1.094
Si6: C5 1.882, H14 1.474, H15 1.477, H16 1.475

SMILES: OC[SiH2]OC[SiH3]

atom x y z
C1 -1.825 -3.081 1.820
C2 -1.441 -1.829 2.053
C3 -0.478 -1.063 1.208
O4 -0.036 -1.856 0.130
C5 0.940 -1.203 -0.659
C6 0.388 -0.043 -1.428
C7 0.898 1.188 -1.339
S8 0.388 2.519 -2.349
C9 0.742 3.892 -1.237
H10 -2.529 -3.573 2.475
H11 -1.444 -3.629 0.972
H12 -1.830 -1.287 2.907
H13 0.382 -0.751 1.816
H14 -0.955 -0.146 0.843
H15 1.776 -0.869 -0.032
H16 1.311 -1.968 -1.341
H17 -0.450 -0.242 -2.087
H18 1.725 1.393 -0.665
H19 0.103 3.860 -0.359
H20 1.789 3.882 -0.941
H21 0.543 4.805 -1.792

Bonds of each atom but hydrogen, with their lengths:
C1: C2 1.330, H10 1.080, H11 1.079
C2: C1 1.330, C3 1.493, H12 1.084
C3: C2 1.493, O4 1.409, H13 1.098, H14 1.096
O4: C3 1.409, C5 1.415
C5: O4 1.415, C6 1.497, H15 1.097, H16 1.090
C6: C5 1.497, C7 1.335, H17 1.084
C7: C6 1.335, S8 1.747, H18 1.086
S8: C7 1.747, C9 1.802
C9: S8 1.802, H19 1.086, H20 1.088, H21 1.087

Double bonds: C1=C2, C6=C7

SMILES: C=CCOC/C=C/SC

atom x y z
F1 -1.323 4.705 -0.915
C2 -0.778 3.688 -0.224
C3 -1.596 2.664 0.216
C4 -1.025 1.612 0.923
C5 0.344 1.596 1.187
N6 0.934 0.571 1.958
C7 0.940 -0.629 1.515
C8 0.474 -1.106 0.217
C9 0.509 -2.408 -0.097
C10 0.061 -2.937 -1.392
C11 -0.504 -4.287 -1.495
O12 0.832 -4.029 -1.915
C13 1.139 2.660 0.757
C14 0.581 3.706 0.033
H15 -2.655 2.696 0.008
H16 -1.643 0.802 1.286
H17 1.370 -1.383 2.172
H18 0.116 -0.379 -0.501
H19 0.882 -3.135 0.616
H20 -0.233 -2.203 -2.134
H21 -0.594 -4.889 -0.599
H22 -1.205 -4.501 -2.291
H23 2.193 2.655 0.991
H24 1.182 4.531 -0.320

Bonds of each atom but hydrogen, with their lengths:
F1: C2 1.345
C2: F1 1.345, C3 1.382, C14 1.383
C3: C2 1.382, C4 1.390, H15 1.080
C4: C3 1.390, C5 1.394, H16 1.082
C5: C4 1.394, N6 1.412, C13 1.396
N6: C5 1.412, C7 1.279
C7: N6 1.279, C8 1.459, H17 1.089
C8: C7 1.459, C9 1.340, H18 1.083
C9: C8 1.340, C10 1.469, H19 1.084
C10: C9 1.469, C11 1.467, O12 1.435, H20 1.084
C11: C10 1.467, O12 1.424, H21 1.083, H22 1.082
O12: C10 1.435, C11 1.424
C13: C5 1.396, C14 1.389, H23 1.080
C14: C2 1.383, C13 1.389, H24 1.080

Double bonds: N6=C7, C8=C9
Aromatic bonds: C2:C3, C2:C14, C3:C4, C4:C5, C5:C13, C13:C14

SMILES: Fc1ccc(/N=C\C=C\[C@@H]2CO2)cc1

atom x y z
O1 -2.623 -0.287 -1.157
C2 -1.944 -0.899 -0.374
C3 -0.530 -0.518 0.017
C4 -0.142 0.792 -0.590
C5 1.071 1.250 -0.897
N6 2.302 0.504 -0.705
O7 2.282 -0.531 -0.046
O8 3.299 0.974 -1.232
C9 -0.418 -0.513 1.534
F10 -1.277 0.447 2.047
H11 -2.324 -1.812 0.116
H12 0.128 -1.320 -0.329
H13 -0.961 1.460 -0.822
H14 1.260 2.206 -1.353
H15 -0.717 -1.478 1.943
H16 0.593 -0.275 1.846

Bonds of each atom but hydrogen, with their lengths:
O1: C2 1.204
C2: O1 1.204, C3 1.516, H11 1.104
C3: C2 1.516, C4 1.495, C9 1.521, H12 1.094
C4: C3 1.495, C5 1.332, H13 1.082
C5: C4 1.332, N6 1.452, H14 1.076
N6: C5 1.452, O7 1.227, O8 1.222
O7: N6 1.227
O8: N6 1.222
C9: C3 1.521, F10 1.387, H15 1.090, H16 1.084
F10: C9 1.387

Double bonds: O1=C2, C4=C5, N6=O7

SMILES: O=C[C@@H](/C=C\[N+](=O)[O-])CF

atom x y z
F1 -1.284 -5.031 1.476
C2 -1.910 -4.120 0.721
F3 -1.941 -4.593 -0.529
F4 -3.179 -4.073 1.151
C5 -1.247 -2.780 0.802
C6 -0.717 -2.353 2.014
C7 -0.140 -1.095 2.106
C8 -0.088 -0.250 0.996
C9 0.522 1.081 1.135
C10 0.576 1.980 0.180
C11 0.634 2.868 -0.778
C12 1.768 2.963 -1.722
C13 2.111 4.242 -2.347
O14 1.415 3.236 -3.083
C15 -0.621 -0.694 -0.217
C16 -1.199 -1.949 -0.315
H17 -0.751 -3.002 2.877
H18 0.274 -0.762 3.049
H19 0.941 1.328 2.104
H20 -0.174 3.580 -0.913
H21 2.548 2.221 -1.601
H22 3.130 4.423 -2.664
H23 1.522 5.118 -2.103
H24 -0.580 -0.050 -1.084
H25 -1.608 -2.288 -1.255

Bonds of each atom but hydrogen, with their lengths:
F1: C2 1.339
C2: F1 1.339, F3 1.337, F4 1.341, C5 1.497
F3: C2 1.337
F4: C2 1.341
C5: C2 1.497, C6 1.390, C16 1.393
C6: C5 1.390, C7 1.387, H17 1.080
C7: C6 1.387, C8 1.396, H18 1.082
C8: C7 1.396, C9 1.471, C15 1.397
C9: C8 1.471, C10 1.313, H19 1.084
C10: C9 1.313, C11 1.308
C11: C10 1.308, C12 1.479, H20 1.085
C12: C11 1.479, C13 1.464, O14 1.432, H21 1.083
C13: C12 1.464, O14 1.428, H22 1.082, H23 1.083
O14: C12 1.432, C13 1.428
C15: C8 1.397, C16 1.385, H24 1.081
C16: C5 1.393, C15 1.385, H25 1.080

Double bonds: C9=C10, C10=C11
Aromatic bonds: C5:C6, C5:C16, C6:C7, C7:C8, C8:C15, C15:C16

SMILES: FC(F)(F)c1ccc(C=C=C[C@@H]2CO2)cc1

atom x y z
O1 1.764 -1.105 -0.443
C2 0.813 -0.786 -1.112
O3 0.795 -0.886 -2.448
O4 2.054 -1.382 -2.933
C5 -0.485 -0.204 -0.592
C6 -0.236 1.199 0.004
C7 -0.827 1.089 1.398
F8 -2.171 1.432 1.354
C9 -0.694 -0.384 1.696
O10 -0.967 -1.025 0.454
H11 2.518 -1.534 -2.082
H12 -1.225 -0.197 -1.389
H13 0.829 1.409 0.074
H14 -0.719 1.986 -0.567
H15 -0.347 1.733 2.132
H16 -1.423 -0.734 2.421
H17 0.320 -0.611 2.036

Bonds of each atom but hydrogen, with their lengths:
O1: C2 1.206
C2: O1 1.206, O3 1.340, C5 1.515
O3: C2 1.340, O4 1.437
O4: O3 1.437, H11 0.981
C5: C2 1.515, C6 1.545, O10 1.414, H12 1.088
C6: C5 1.545, C7 1.518, H13 1.088, H14 1.086
C7: C6 1.518, F8 1.388, C9 1.509, H15 1.088
F8: C7 1.388
C9: C7 1.509, O10 1.424, H16 1.086, H17 1.093
O10: C5 1.414, C9 1.424

Double bond: O1=C2

SMILES: O=C(OO)[C@@H]1C[C@@H](F)CO1

atom x y z
C1 2.434 0.962 -0.504
C2 1.483 -0.209 -0.254
C3 1.654 -1.237 -1.372
C4 1.817 -0.836 1.097
C5 0.050 0.337 -0.221
O6 -0.237 0.932 -1.474
C7 -0.981 -0.721 0.106
C8 -2.263 -0.494 0.420
C9 -2.877 0.853 0.490
N10 -4.053 0.905 1.165
O11 -2.395 1.854 -0.027
H12 2.221 1.435 -1.458
H13 2.336 1.714 0.281
H14 3.466 0.609 -0.508
H15 2.693 -1.567 -1.412
H16 1.391 -0.801 -2.333
H17 1.035 -2.120 -1.215
H18 2.860 -1.157 1.110
H19 1.202 -1.712 1.310
H20 1.678 -0.119 1.908
H21 0.008 1.102 0.564
H22 -1.038 1.451 -1.315
H23 -0.665 -1.756 0.074
H24 -2.910 -1.334 0.639
H25 -4.409 0.112 1.661
H26 -4.500 1.796 1.272

Bonds of each atom but hydrogen, with their lengths:
C1: C2 1.529, H12 1.086, H13 1.091, H14 1.091
C2: C1 1.529, C3 1.528, C4 1.526, C5 1.534
C3: C2 1.528, H15 1.091, H16 1.088, H17 1.090
C4: C2 1.526, H18 1.091, H19 1.091, H20 1.091
C5: C2 1.534, O6 1.416, C7 1.513, H21 1.097
O6: C5 1.416, H22 0.968
C7: C5 1.513, C8 1.339, H23 1.083
C8: C7 1.339, C9 1.482, H24 1.083
C9: C8 1.482, N10 1.357, O11 1.225
N10: C9 1.357, H25 1.001, H26 1.003
O11: C9 1.225

Double bonds: C7=C8, C9=O11

SMILES: CC(C)(C)[C@@H](O)/C=C\C(N)=O